## Proton affinities (calculated, gas phase, 298.15 K, ±0.5 kcal/mol)

### C=C(C)PC

ion formed	atom	proton affinity (kcal/mol)
C=C(C)[PH2+]C	P	218.9

### N#CCC(=O)CCN

ion formed	atom	proton affinity (kcal/mol)
N#CCC(=O)CC[NH3+]	N	217.9
[NH+]#CCC(=O)CCN	N	193.8

### N#CCC(N)CC1CC1

ion formed	atom	proton affinity (kcal/mol)
N#CCC([NH3+])CC1CC1	N	217.1
[NH+]#CCC(N)CC1CC1	N	196.8